Geometry, calculated (isolated molecules, Å, at the energy minimum)

**C[C@H](O[C@H]1CNC[C@H]2C[C@](Cl)(Br)[C@@H]2C1)OC(F)(F)F, C11H16BrClF3NO2**

Rotational constants (GHz): 0.375, 0.174, 0.146

35
C11H16BrClF3NO2
C -0.456 -0.359 -4.084
C -0.607 0.063 -2.650
O -0.201 -0.973 -1.840
C -0.143 -0.677 -0.438
C -0.030 -2.042 0.263
N -0.639 -2.150 1.580
C 0.020 -1.457 2.675
C 0.322 0.005 2.404
C 1.214 0.812 3.377
C 1.868 1.450 2.141
Cl 3.611 1.746 2.188
Br 0.955 3.100 1.666
C 1.387 0.245 1.312
C 0.994 0.308 -0.146
O -2.020 0.310 -2.385
C -2.367 1.583 -2.193
F -1.769 2.128 -1.121
F -2.053 2.368 -3.233
F -3.673 1.644 -2.007
H -0.812 0.429 -4.743
H 0.592 -0.559 -4.295
H -1.035 -1.263 -4.253
H -0.068 0.987 -2.432
H -1.098 -0.235 -0.141
H -0.527 -2.758 -0.391
H 1.016 -2.350 0.336
H -1.613 -1.886 1.531
H 0.963 -1.971 2.888
H -0.607 -1.564 3.561
H -0.592 0.559 2.184
H 1.937 0.166 3.876
H 0.749 1.484 4.090
H 2.159 -0.515 1.460
H 1.844 0.050 -0.780
H 0.680 1.321 -0.399

**C[C@H](O[C@H]1CNC[C@@H]2C[C@](Cl)(Br)[C@@H]2C1)OC(F)(F)F, C11H16BrClF3NO2**

Rotational constants (GHz): 0.419, 0.183, 0.158

35
C11H16BrClF3NO2
C 1.014 3.850 -0.001
C 0.594 2.475 -0.437
O 0.920 1.578 0.550
C 0.404 0.250 0.355
C 1.597 -0.659 0.093
N 1.188 -1.970 -0.378
C 0.656 -2.860 0.639
C -0.813 -2.620 0.947
C -1.760 -2.315 -0.236
C -2.491 -1.330 0.677
Cl -3.887 -2.105 1.466
Br -3.098 0.335 -0.120
C -1.278 -1.303 1.645
C -0.375 -0.079 1.621
O 1.347 2.109 -1.637
C 0.679 2.151 -2.791
F 1.512 1.848 -3.772
F -0.344 1.284 -2.834
F 0.155 3.359 -3.044
H 2.080 3.844 0.215
H 0.468 4.126 0.898
H 0.808 4.572 -0.787
H -0.468 2.417 -0.692
H -0.244 0.240 -0.522
H 2.204 -0.705 1.010
H 2.196 -0.189 -0.684
H 1.964 -2.414 -0.843
H 1.228 -2.804 1.578
H 0.753 -3.880 0.265
H -1.185 -3.465 1.526
H -1.220 -1.791 -1.022
H -2.360 -3.117 -0.655
H -1.599 -1.446 2.675
H -0.993 0.788 1.860
H 0.349 -0.175 2.435

**C[C@H](O[C@@H]1CNC[C@H]2C[C@](Cl)(Br)[C@H]2C1)OC(F)(F)F, C11H16BrClF3NO2**

Rotational constants (GHz): 0.573, 0.115, 0.110

35
C11H16BrClF3NO2
C 0.146 -2.192 -2.373
C 1.022 -1.224 -1.630
O 0.236 -0.206 -1.150
C 0.856 0.704 -0.240
C 1.380 0.032 1.032
N 0.440 -0.877 1.663
C -0.716 -0.229 2.276
C -1.795 0.040 1.246
C -3.059 0.753 1.788
C -2.580 2.053 1.124
Cl -1.849 3.165 2.303
Br -3.903 3.034 0.096
C -1.561 1.241 0.288
C -0.175 1.794 0.027
O 1.976 -0.641 -2.572
C 3.244 -1.023 -2.441
F 3.961 -0.462 -3.397
F 3.778 -0.662 -1.259
F 3.400 -2.353 -2.523
H -0.380 -1.661 -3.164
H 0.747 -2.986 -2.808
H -0.577 -2.621 -1.683
H 1.591 -1.709 -0.836
H 1.721 1.163 -0.729
H 2.281 -0.534 0.796
H 1.693 0.853 1.695
H 0.933 -1.410 2.364
H -0.443 0.699 2.797
H -1.124 -0.911 3.024
H -1.993 -0.888 0.713
H -3.973 0.390 1.326
H -3.185 0.808 2.867
H -2.044 1.011 -0.660
H 0.171 2.386 0.874
H -0.219 2.462 -0.834